Computed conformers (isolated molecules, atoms numbered as in the SMILES, hydrogens last, machine-learned potential, ±0.1 kcal/mol):

**Nc1ccc(/C=C\C=C\OC(F)(F)F)cc1**

{"conformer": "1", "shape": "H17-N1-C2-C3 27°; C4-C5-C6-C7 -39°; C6-C7-C8-C9 175°; C8-C9-O10-C11 -171°; C9-O10-C11-F12 180°", "energy_above_the_lowest_kcal_per_mol": 0.00}
{"conformer": "2", "shape": "H17-N1-C2-C3 157°; C4-C5-C6-C7 -143°; C6-C7-C8-C9 -173°; C8-C9-O10-C11 -3°; C9-O10-C11-F12 -178°", "energy_above_the_lowest_kcal_per_mol": 1.00}
{"conformer": "3", "shape": "H17-N1-C2-C3 -156°; C4-C5-C6-C7 134°; C6-C7-C8-C9 -36°; C8-C9-O10-C11 -169°; C9-O10-C11-F12 179°", "energy_above_the_lowest_kcal_per_mol": 3.43}
{"conformer": "4", "shape": "H17-N1-C2-C3 -156°; C4-C5-C6-C7 -44°; C6-C7-C8-C9 -38°; C8-C9-O10-C11 -174°; C9-O10-C11-F12 179°", "energy_above_the_lowest_kcal_per_mol": 3.51}

**NC(=S)Nc1ccc(Cl)cc1**

{"conformer": "1", "shape": "H12-N1-C2-S3 161°; N1-C2-N4-C5 -2°; C2-N4-C5-C6 -49°", "energy_above_the_lowest_kcal_per_mol": 0.00}
{"conformer": "2", "shape": "H12-N1-C2-S3 -152°; N1-C2-N4-C5 178°; C2-N4-C5-C6 47°", "energy_above_the_lowest_kcal_per_mol": 2.44}